Reaction thermochemistry (calculated, gas phase, 298.15 K, ±0.6 kcal/mol)

reaction	ΔH (kcal/mol)
C=CC1NC1C=O + hydrogen bromide (Br) ⇌ O=CC1NC1CCBr	-16.9
C=CC1NC1C=O + water (O) ⇌ O=CC1NC1CCO	-10.3
COc1ccc(COC=O)cc1 + nitric acid (O[N+](=O)[O-]) ⇌ COc1ccc(COC=O)c([N+](=O)[O-])c1 + water (O)	-27.1
COc1ccc(COC=O)cc1 + nitric acid (O[N+](=O)[O-]) ⇌ COc1ccc(COC=O)cc1[N+](=O)[O-] + water (O)	-24.2
CC(=O)c1ccc2cccc(C(=O)O)c2c1 + methylamine (CN) ⇌ CN=C(C)c1ccc2cccc(C(=O)O)c2c1 + water (O)	-0.2
CC(=O)c1ccc2cccc(C(=O)O)c2c1 + nitric acid (O[N+](=O)[O-]) ⇌ CC(=O)c1ccc2cc([N+](=O)[O-])cc(C(=O)O)c2c1 + water (O)	-28.8
Nc1ncns1 + chlorine (ClCl) ⇌ Nc1nc(Cl)ns1 + hydrogen chloride (Cl)	-27.8
Nc1ncns1 + nitric acid (O[N+](=O)[O-]) ⇌ Nc1nc([N+](=O)[O-])ns1 + water (O)	-22.2
C1CC2CNC2CN1 + chlorine (ClCl) ⇌ ClC1CNCC2NCC12 + hydrogen chloride (Cl)	-32.0
C1CC2CNC2CN1 + chlorine (ClCl) ⇌ ClC12CCNCC1NC2 + hydrogen chloride (Cl)	-34.5
CC(C)(C)c1cc(Br)on1 + chlorine (ClCl) ⇌ CC(C)(CCl)c1cc(Br)on1 + hydrogen chloride (Cl)	-27.8
CC(C)CC=COS(C)(=O)=O + water (O) ⇌ CC(C)CCC(O)OS(C)(=O)=O	-17.6
CC(C)CC=COS(C)(=O)=O + hydrogen chloride (Cl) ⇌ CC(C)CC(Cl)COS(C)(=O)=O	-13.6
COCN=Cc1ccco1 + hydrogen ([H][H]) ⇌ COCNCc1ccco1	-20.3
COCN=Cc1ccco1 + methane (C) ⇌ C=NCOC + 2-methylfuran (Cc1ccco1)	8.6